Calculated proton affinities (gas phase, 298.15 K, from a machine-learned potential, ±2 kJ/mol)

CC(C)OC(=O)CCC#N

ion formed: atom | proton affinity (kJ/mol)
- CC(C)OC(=[OH+])CCC#N: O | 832
- CC(C)OC(=O)CCC#[NH+]: N | 821
- CC(C)[OH+]C(=O)CCC#N: O | 771

CC(C)OC(=O)CCC(=O)O

- CC(C)OC(=[OH+])CCC(=O)O: O | 895

CC(C)OC(=O)CCCl

- CC(C)OC(=[OH+])CCCl: O | 853
- CC(C)[OH+]C(=O)CCCl: O | 783

CC(C)OC(=O)CCO

- CC(C)OC(=[OH+])CCO: O | 884
- CC(C)[OH+]C(=O)CCO: O | 819

CC(C)OC(=O)CCl

- CC(C)OC(=[OH+])CCl: O | 836
- CC(C)[OH+]C(=O)CCl: O | 760

CC(C)OC(=O)COC(F)(F)F

- CC(C)OC(=[OH+])COC(F)(F)F: O | 827
- CC(C)[OH+]C(=O)COC(F)(F)F: O | 753